**Bond dissociation enthalpies (calculated, gas phase, 298.15 K, from a machine-learned potential, ±0.5 kcal/mol)**

**NCc1ncccc1Cl**

bond  radicals formed                         bond dissociation enthalpy (kcal/mol)
C-H   NCc1ncc[c]c1Cl + hydrogen atom, [H]     113.7
C-H   NCc1nc[c]cc1Cl + hydrogen atom, [H]     113.6
C-H   NCc1n[c]ccc1Cl + hydrogen atom, [H]     108.0
N-H   [NH]Cc1ncccc1Cl + hydrogen atom, [H]    99.9
C-Cl  NCc1[c]cccn1 + chlorine atom, [Cl]      96.5
C-C   [CH2]N + Clc1[c]nccc1                   93.7
C-H   N[CH]c1ncccc1Cl + hydrogen atom, [H]    75.6
C-N   amino radical, [NH2] + [CH2]c1ncccc1Cl  74.7

**NCOC(=O)NCCl**

bond  radicals formed                         bond dissociation enthalpy (kcal/mol)
N-H   NCOC(=O)[N]CCl + hydrogen atom, [H]     110.3
N-H   [NH]COC(=O)NCCl + hydrogen atom, [H]    104.1
C-O   NC[O] + O=[C]NCCl                       101.2
C-N   NCO[C]=O + [NH]CCl                      101.0
C-H   N[CH]OC(=O)NCCl + hydrogen atom, [H]    99.5
C-H   NCOC(=O)N[CH]Cl + hydrogen atom, [H]    96.4
C-N   [NH]C(=O)OCN + [CH2]Cl                  94.8
C-N   amino radical, [NH2] + [CH2]OC(=O)NCCl  91.7
C-O   [CH2]N + [O]C(=O)NCCl                   89.7
C-Cl  [CH2]NC(=O)OCN + chlorine atom, [Cl]    77.9